# Reaction thermochemistry, computed (isolated molecules, 298.15 K, ±0.7 kcal/mol)

reaction	type	reaction enthalpy (kcal/mol)
C=Cc1ncccc1C1CC1 + O (water) = OCCc1ncccc1C1CC1	addition of water to the C=C bond	-10.1